Proton affinities (calculated, gas phase, 298.15 K, ±0.5 kcal/mol)

O=C(CCl)OO[N+](=O)[O-]:

ion formed	atom	proton affinity (kcal/mol)
O=[N+]([O-])OOC(=[OH+])CCl	O	178.5

CP(C)c1cccc(CCl)c1:

ion formed	atom	proton affinity (kcal/mol)
C[PH+](C)c1cccc(CCl)c1	P	229.7